Calculated bond lengths and angles (gas phase, atoms numbered as in the SMILES, hydrogens last)

**COc1ccc([C@@H]2NC(=O)[C@H]2Br)cc1**

bond      length (Å)
C1-O2     1.415
O2-C3     1.357
C3:C4     1.398
C4:C5     1.382
C5:C6     1.399
C6-C7     1.497
C7-N8     1.466
N8-C9     1.368
C9=O10    1.198
C9-C11    1.540
C11-Br12  1.917
C6:C13    1.388
C13:C14   1.394
C14:C3    1.391
C11-C7    1.558
C1-H15    1.084
C1-H16    1.091
C1-H17    1.091
C4-H18    1.080
C5-H19    1.082
C7-H20    1.090
N8-H21    1.007
C11-H22   1.085
C13-H23   1.083
C14-H24   1.079

angle      value (degrees)
C1-O2-C3   117.0
O2-C3-C4   115.7
O2-C3-C14  124.5
C4-C3-C14  119.8
C3-C4-C5   120.1
C4-C5-C6   120.8
C5-C6-C7   121.3
C5-C6-C13  118.6
C7-C6-C13  120.1
C6-C7-N8   116.3
C6-C7-C11  117.0
N8-C7-C11  86.2
C7-N8-C9   96.8
N8-C9-O10  133.7

**COc1ccc([C@@H]2NC(=O)[C@H]2C(C)(C)C)cc1**

bond     length (Å)
C1-O2    1.414
O2-C3    1.359
C3:C4    1.390
C4:C5    1.396
C5:C6    1.387
C6-C7    1.499
C7-N8    1.466
N8-C9    1.367
C9=O10   1.204
C9-C11   1.539
C11-C12  1.527
C12-C13  1.528
C12-C14  1.527
C12-C15  1.529
C6:C16   1.399
C16:C17  1.382
C17:C3   1.398
C11-C7   1.564
C1-H18   1.084
C1-H19   1.091
C1-H20   1.091
C4-H21   1.079
C5-H22   1.083
C7-H23   1.091
N8-H24   1.007
C11-H25  1.092
C13-H26  1.090
C13-H27  1.090
C13-H28  1.091
C14-H29  1.091
C14-H30  1.091
C14-H31  1.091
C15-H32  1.091
C15-H33  1.091
C15-H34  1.089
C16-H35  1.083
C17-H36  1.081

angle      value (degrees)
C1-O2-C3   116.8
O2-C3-C4   124.5
O2-C3-C17  115.7
C4-C3-C17  119.8
C3-C4-C5   119.3
C4-C5-C6   121.6
C5-C6-C7   120.4
C5-C6-C16  118.3
C7-C6-C16  121.2
C6-C7-N8   116.2
C6-C7-C11  117.5
N8-C7-C11  86.8
C7-N8-C9   96.1
N8-C9-O10  132.5